Computed positions (Å) and forces (kcal/mol/Å, ±0.2), a distorted molecule. Atoms in the order of the SMILES, hydrogens last

**COC(=O)/C=C/C=C\C=C\F**

Energy above the relaxed shape: 40.0 kcal/mol

atom x y z Fx Fy Fz
C1 0.250 2.782 3.686 -49.3 -25.4 -95.9
O2 0.192 1.341 3.062 -5.1 55.9 109.7
C3 0.083 1.343 1.814 10.0 -100.6 -81.7
O4 0.173 2.254 1.050 -7.0 25.5 -12.5
C5 -0.014 -0.248 1.341 -0.4 150.1 35.6
C6 -0.101 -0.363 0.058 17.5 -40.3 -103.9
C7 -0.140 -1.727 -0.480 -4.4 -13.1 -39.9
C8 -0.130 -2.167 -1.782 1.8 91.7 24.9
C9 -0.055 -1.203 -2.884 -11.0 27.4 -20.4
C10 -0.148 -1.640 -4.148 6.2 29.6 22.4
F11 -0.095 -0.816 -5.191 -1.0 9.5 -5.8
H12 -0.695 3.351 3.267 45.9 -26.6 26.3
H13 0.241 2.540 4.690 1.8 1.2 44.6
H14 1.143 3.178 3.242 7.1 11.5 8.3
H15 -0.057 -0.901 2.137 -2.6 -39.3 24.4
H16 0.041 0.436 -0.741 -10.5 -14.1 43.0
H17 -0.187 -2.492 0.240 -2.8 -19.0 22.5
H18 -0.235 -3.160 -2.069 0.2 -38.7 -1.5
H19 -0.054 -0.055 -2.808 5.8 -46.3 8.7
H20 -0.281 -2.624 -4.451 -2.0 -38.9 -8.8